Reaction enthalpies from bond strengths, computed (isolated molecules, 298.15 K, bond dissociation enthalpies in kJ/mol, ±3 kJ/mol)

O=S(=O)(Nc1ccc2ccccc2c1)c1ccccc1 + hydrogen peroxide (OO) → ONc1ccc2ccccc2c1 + O=S(=O)(O)c1ccccc1; broken N-S in O=S(=O)(Nc1ccc2ccccc2c1)c1ccccc1 254.9, O-O in hydrogen peroxide (OO) 209.5; formed N-O in ONc1ccc2ccccc2c1 204.9, S-O in O=S(=O)(O)c1ccccc1 371.2; ΔH 464.4 - 576.1 = -111.7 kJ/mol